Isomers, calculated (isolated molecules, 298.15 K)

C8H13N3O5S (±0.7 kcal/mol):

isomer: ΔH relative to the lowest isomer listed (kcal/mol)
O=S(=O)(Nc1ncno1)[C@H]1OCCC[C@H]1CO: 3.2
N[C@]1(Oc2nocc2S(N)(=O)=O)CCCCO1: 0.0

C11H22N2S2 (±0.2 kcal/mol):

CS[C@]1(C(C)(C)C)NCS[C@H]2NCC[C@H]21: 0.0
CS[C@]1(C(C)(C)C)NCS[C@@H]2NCC[C@H]21: 8.5
CS[C@]1(C(C)(C)C)NCS[C@H]2NCC[C@@H]21: 2.6
CS[C@]1(C(C)(C)C)NCS[C@@H]2NCC[C@@H]21: 4.7

C8H9BrFN3O3S (±0.3 kcal/mol):

NCc1cnc(Br)c(S(=O)(=O)[C@H]2C[C@@H](F)O2)n1: 1.9
NCc1cnc(Br)c(S(=O)(=O)[C@H]2C[C@H](F)O2)n1: 0.0

C8H6O3 (±0.5 kcal/mol):

C#Cc1ccc(OC(C)=O)o1: 28.8
CC(=O)C1=CC(=O)C=CC1=O: 0.0